Computed vibrations (isolated molecules, harmonic)

COC(=O)[C@@H]1[C@@H](F)CC[C@@H]1C=O, C8H11FO3

Harmonic vibrations (cm^-1): 33, 80, 97, 124, 129, 147, 165, 184, 235, 294, 341, 367, 382, 402, 590, 693, 732, 756, 780, 815, 862, 893, 905, 953, 980, 1012, 1038, 1068, 1083, 1093, 1152, 1184, 1186, 1215, 1226, 1241, 1285, 1289, 1302, 1338, 1351, 1367, 1383, 1403, 1419, 1474, 1480, 1497, 1507, 1508, 1773, 1785, 2931, 3041, 3068, 3075, 3084, 3100, 3121, 3134, 3142, 3152, 3183
Zero-point energy: 488.2 kJ/mol
Entropy at 298.15 K (vibrations below 60 cm^-1 counted as 60): 452.7 J/(mol K)
Rotational constants (GHz): 1.255, 0.813, 0.633

CO[C@@H](CCF)C(=O)O, C5H9FO3

Harmonic vibrations (cm^-1): 46, 55, 104, 138, 183, 188, 231, 299, 310, 446, 485, 540, 582, 655, 732, 794, 922, 959, 983, 1086, 1099, 1128, 1159, 1186, 1194, 1227, 1270, 1280, 1312, 1356, 1404, 1413, 1431, 1472, 1485, 1501, 1520, 1521, 1829, 3013, 3015, 3058, 3077, 3089, 3118, 3141, 3152, 3771
Zero-point energy: 382.5 kJ/mol
Entropy at 298.15 K (vibrations below 60 cm^-1 counted as 60): 413.1 J/(mol K)
Rotational constants (GHz): 2.172, 1.125, 0.863

O=C(O)c1ccc(C2CC2)s1, C8H8O2S

Harmonic vibrations (cm^-1): 27, 75, 101, 118, 201, 203, 300, 366, 399, 466, 505, 580, 595, 609, 689, 724, 766, 769, 799, 823, 827, 905, 912, 920, 1035, 1055, 1078, 1079, 1096, 1126, 1139, 1207, 1223, 1233, 1263, 1371, 1395, 1420, 1476, 1505, 1518, 1579, 1785, 3147, 3151, 3180, 3206, 3234, 3236, 3249, 3780
Zero-point energy: 379.5 kJ/mol
Entropy at 298.15 K (vibrations below 60 cm^-1 counted as 60): 418.7 J/(mol K)
Rotational constants (GHz): 3.090, 0.508, 0.451

COC(=O)CN(C)C(=O)CB(O)O, C6H12BNO5

Harmonic vibrations (cm^-1): 24, 29, 62, 74, 98, 113, 144, 156, 161, 190, 248, 294, 319, 354, 369, 415, 428, 474, 554, 573, 579, 626, 653, 723, 814, 842, 845, 909, 913, 964, 1026, 1035, 1062, 1128, 1144, 1154, 1186, 1186, 1214, 1219, 1259, 1282, 1346, 1405, 1416, 1421, 1450, 1452, 1461, 1481, 1492, 1498, 1505, 1509, 1540, 1686, 1806, 3038, 3040, 3068, 3081, 3082, 3112, 3150, 3152, 3174, 3185, 3572, 3856
Zero-point energy: 525.3 kJ/mol
Entropy at 298.15 K (vibrations below 60 cm^-1 counted as 60): 506.8 J/(mol K)
Rotational constants (GHz): 1.570, 0.378, 0.339